**Calculated reaction energies (gas phase, 298.15 K, ±0.6 kcal/mol)**

| reaction | type | heat of reaction (kcal/mol) |
| --- | --- | --- |
| CC(=O)C1CNC1=O + ClCl (chlorine) -> CC(=O)C1(Cl)CNC1=O + Cl (hydrogen chloride) | chlorination of a saturated carbon | -26.1 |
| CC(=O)C1CNC1=O + ClCl (chlorine) -> CC(=O)C1C(=O)NC1Cl + Cl (hydrogen chloride) | chlorination of a saturated carbon | -30.6 |
| CC(=O)C1CNC1=O + [H][H] (hydrogen) -> CC(O)C1CNC1=O | hydrogenation of the C=O bond | -15.1 |
| CC(=O)C1CNC1=O + CN (methylamine) -> CN=C(C)C1CNC1=O + O (water) | imine formation with methylamine | -0.7 |
| CC(=O)C1CNC1=O + O (water) -> CC(O)(O)C1CNC1=O | hydration of the carbonyl group | -7.3 |
| CC(=O)C1CNC1=O + C#N (hydrogen cyanide) -> CC(O)(C#N)C1CNC1=O | addition of hydrogen cyanide to the carbonyl group | -11.5 |
| CC(=O)C1CNC1=O + NO (hydroxylamine) -> CC(=NO)C1CNC1=O + O (water) | oxime formation | -10.0 |
| CC(=O)C1CNC1=O + CO (methanol) -> COC(C)(O)C1CNC1=O | addition of methanol to the carbonyl group | -10.6 |
| CC(=O)CC1CC(=O)N1 + CO (methanol) -> COC(C)(O)CC1CC(=O)N1 | addition of methanol to the carbonyl group | -7.9 |
| CC(=O)CC1CC(=O)N1 + CN (methylamine) -> CN=C(C)CC1CC(=O)N1 + O (water) | imine formation with methylamine | 0.5 |
| CC(=O)CC1CC(=O)N1 + C#N (hydrogen cyanide) -> CC(O)(C#N)CC1CC(=O)N1 | addition of hydrogen cyanide to the carbonyl group | -9.6 |
| CC(=O)CC1CC(=O)N1 + O (water) -> CC(O)(O)CC1CC(=O)N1 | hydration of the carbonyl group | -4.8 |
| CC(=O)CC1CC(=O)N1 + C (methane) -> CC(C)=O (acetone) + CC1CC(=O)N1 | exchange of groups with methane | 3.6 |
| CC(=O)CC1CC(=O)N1 + NO (hydroxylamine) -> CC(CC1CC(=O)N1)=NO + O (water) | oxime formation | -10.6 |
| CC(=O)CC1CC(=O)N1 + ClCl (chlorine) -> CC(=O)CC1NC(=O)C1Cl + Cl (hydrogen chloride) | chlorination of a saturated carbon | -26.7 |
| CC(=O)CC1CC(=O)N1 + [H][H] (hydrogen) -> CC(O)CC1CC(=O)N1 | hydrogenation of the C=O bond | -13.0 |
| CC(=O)NC1CC(=O)N1 + O (water) -> CC(=O)O (acetic acid) + NC1CC(=O)N1 | hydrolysis of the C(=O)-N bond | 3.5 |
| CC(=O)NC1CC(=O)N1 + ClCl (chlorine) -> CC(=O)NC1(Cl)CC(=O)N1 + Cl (hydrogen chloride) | chlorination of a saturated carbon | -29.9 |
| CC(=O)NC1CC(=O)N1 + C (methane) -> CC (ethane) + O=CNC1CC(=O)N1 | exchange of groups with methane | 9.3 |
| CC(=O)NC1CC(=O)N1 + ClCl (chlorine) -> CC(=O)NC1NC(=O)C1Cl + Cl (hydrogen chloride) | chlorination of a saturated carbon | -27.2 |
| CC(=O)NC1CNC1=O + C (methane) -> CC (ethane) + O=CNC1CNC1=O | exchange of groups with methane | 9.2 |
| CC(=O)NC1CNC1=O + O (water) -> CC(=O)O (acetic acid) + NC1CNC1=O | hydrolysis of the C(=O)-N bond | 5.0 |
| CC(=O)NC1CNC1=O + ClCl (chlorine) -> CC(=O)NC1(Cl)CNC1=O + Cl (hydrogen chloride) | chlorination of a saturated carbon | -28.8 |
| CC(=O)NC1CNC1=O + ClCl (chlorine) -> O=C(CCl)NC1CNC1=O + Cl (hydrogen chloride) | chlorination of a saturated carbon | -26.2 |
| CC(=O)OC1CC(=O)N1 + ClCl (chlorine) -> CC(=O)OC1NC(=O)C1Cl + Cl (hydrogen chloride) | chlorination of a saturated carbon | -25.3 |
| CC(=O)OC1CC(=O)N1 + ClCl (chlorine) -> O=C1CC(OC(=O)CCl)N1 + Cl (hydrogen chloride) | chlorination of a saturated carbon | -22.4 |
| CC(=O)OC1CC(=O)N1 + O (water) -> CC(=O)O (acetic acid) + O=C1CC(O)N1 | hydrolysis of the C(=O)-O bond | 2.9 |
| CC(=O)OC1CC(=O)N1 + C (methane) -> CC (ethane) + O=COC1CC(=O)N1 | exchange of groups with methane | 10.6 |
| CC(C)(C)C1CC(=O)N1 + C (methane) -> CC (ethane) + CC(C)C1CC(=O)N1 | exchange of groups with methane | 4.6 |
| CC(C)(C)C1CC(=O)N1 + ClCl (chlorine) -> CC(C)(C)C1NC(=O)C1Cl + Cl (hydrogen chloride) | chlorination of a saturated carbon | -26.7 |
| CC(C)(C)C1CC(=O)N1 + ClCl (chlorine) -> CC(C)(C)C1(Cl)CC(=O)N1 + Cl (hydrogen chloride) | chlorination of a saturated carbon | -31.5 |